Electron affinities of radicals (calculated, gas phase, 298.15 K, ±0.5 kcal/mol):

radical: anion, electron affinity (kcal/mol)
C1CCC2SCC2[N]C1: C1CCC2SCC2[N-]C1, 28.9
C1CCCC(COC2CC[N]C2)CCC1: C1CCCC(COC2CC[N-]C2)CCC1, 17.6